**Vibrations (calculated, isolated molecules, harmonic)**

**CSC/C=C\c1cccc(C(C)C)c1, C13H18S**

Frequencies (harmonic, cm-1): 23, 29, 41, 66, 104, 125, 136, 175, 217, 232, 235, 263, 290, 303, 320, 328, 426, 465, 475, 510, 566, 584, 668, 705, 716, 724, 746, 789, 822, 875, 895, 922, 929, 934, 939, 974, 978, 990, 994, 1004, 1016, 1043, 1092, 1108, 1140, 1161, 1186, 1189, 1208, 1249, 1264, 1278, 1297, 1343, 1351, 1356, 1381, 1402, 1421, 1432, 1467, 1470, 1474, 1490, 1492, 1497, 1509, 1512, 1523, 1628, 1651, 1688, 3029, 3034, 3036, 3041, 3064, 3103, 3109, 3114, 3118, 3125, 3129, 3144, 3146, 3169, 3171, 3176, 3178, 3198
Zero-point energy: 723 kJ/mol
Entropy at 298.15 K (vibrations below 60 cm^-1 counted as 60): 520.9 J/(mol K)
Rotational constants (GHz): 0.859, 0.356, 0.310

**CSC/C=C/c1cccc(C2CC2)c1, C13H16S**

Frequencies (harmonic, cm-1): 15, 45, 60, 67, 93, 114, 155, 172, 202, 256, 272, 304, 344, 350, 393, 452, 474, 544, 606, 617, 698, 709, 725, 756, 792, 797, 830, 844, 874, 894, 908, 914, 937, 968, 980, 986, 992, 1006, 1016, 1052, 1075, 1083, 1088, 1112, 1133, 1177, 1184, 1191, 1207, 1228, 1254, 1260, 1299, 1327, 1351, 1355, 1360, 1419, 1464, 1474, 1476, 1478, 1492, 1508, 1531, 1628, 1654, 1700, 3041, 3047, 3104, 3128, 3132, 3144, 3147, 3148, 3161, 3170, 3173, 3176, 3180, 3200, 3230, 3244
Zero-point energy: 665 kJ/mol
Entropy at 298.15 K (vibrations below 60 cm^-1 counted as 60): 507.6 J/(mol K)
Rotational constants (GHz): 0.936, 0.285, 0.239

**CSC/C=C\c1cccc(C2CC2)c1, C13H16S**

Frequencies (harmonic, cm-1): 25, 31, 62, 69, 106, 123, 160, 174, 208, 233, 290, 308, 350, 384, 428, 474, 507, 543, 577, 666, 704, 709, 720, 746, 786, 792, 816, 833, 880, 895, 904, 925, 939, 952, 979, 990, 992, 1004, 1014, 1042, 1052, 1076, 1086, 1108, 1134, 1171, 1187, 1193, 1207, 1225, 1249, 1263, 1277, 1304, 1346, 1356, 1415, 1434, 1467, 1469, 1474, 1476, 1490, 1508, 1530, 1628, 1653, 1688, 3041, 3064, 3124, 3129, 3142, 3145, 3146, 3147, 3168, 3169, 3172, 3174, 3181, 3199, 3230, 3243
Zero-point energy: 666 kJ/mol
Entropy at 298.15 K (vibrations below 60 cm^-1 counted as 60): 501.4 J/(mol K)
Rotational constants (GHz): 0.862, 0.371, 0.313

**CSC/C=C\c1cccc(CO)c1, C11H14OS**

Frequencies (harmonic, cm-1): 19, 30, 41, 85, 104, 135, 168, 188, 225, 248, 286, 300, 310, 399, 424, 466, 495, 535, 620, 658, 709, 722, 746, 761, 797, 823, 889, 905, 918, 940, 979, 987, 993, 1002, 1005, 1016, 1039, 1074, 1113, 1176, 1184, 1198, 1209, 1248, 1270, 1278, 1320, 1344, 1356, 1368, 1419, 1425, 1462, 1473, 1477, 1490, 1513, 1526, 1631, 1652, 1690, 3024, 3040, 3065, 3092, 3126, 3129, 3145, 3146, 3158, 3169, 3182, 3193, 3204, 3833
Zero-point energy: 588 kJ/mol
Entropy at 298.15 K (vibrations below 60 cm^-1 counted as 60): 492.7 J/(mol K)
Rotational constants (GHz): 1.408, 0.319, 0.301

**CSC/C=C/c1cccc(Cl)c1, C10H11ClS**

Frequencies (harmonic, cm-1): 11, 48, 70, 88, 124, 172, 191, 240, 258, 292, 308, 377, 418, 441, 466, 568, 612, 688, 700, 715, 756, 793, 840, 872, 898, 918, 930, 979, 986, 993, 1005, 1014, 1082, 1108, 1118, 1182, 1188, 1236, 1254, 1290, 1328, 1340, 1354, 1358, 1460, 1467, 1474, 1492, 1511, 1617, 1642, 1700, 3041, 3049, 3106, 3128, 3137, 3148, 3166, 3181, 3201, 3209, 3219
Zero-point energy: 476 kJ/mol
Entropy at 298.15 K (vibrations below 60 cm^-1 counted as 60): 471.2 J/(mol K)
Rotational constants (GHz): 1.331, 0.280, 0.249

**CSC/C=C\c1cccc(Cl)c1, C10H11ClS**

Frequencies (harmonic, cm-1): 30, 34, 72, 106, 137, 184, 194, 231, 259, 293, 341, 414, 432, 459, 498, 552, 652, 692, 701, 714, 744, 785, 814, 875, 896, 917, 923, 979, 989, 994, 1004, 1015, 1042, 1101, 1118, 1183, 1188, 1223, 1255, 1275, 1296, 1333, 1356, 1429, 1450, 1467, 1474, 1490, 1512, 1612, 1642, 1687, 3040, 3069, 3126, 3130, 3146, 3148, 3171, 3181, 3199, 3204, 3218
Zero-point energy: 477 kJ/mol
Entropy at 298.15 K (vibrations below 60 cm^-1 counted as 60): 464.5 J/(mol K)
Rotational constants (GHz): 1.103, 0.380, 0.342